# Computed bonds broken and formed (gas phase, 298.15 K, bond dissociation enthalpies in kcal/mol, from a machine-learned potential, ±0.6 kcal/mol)

N#Cc1cccc(NCCN)c1 + OO (hydrogen peroxide) -> NCCNO + N#Cc1cccc(O)c1; broken N-C in N#Cc1cccc(NCCN)c1 103.2, O-O in OO (hydrogen peroxide) 50.1; formed N-O in NCCNO 62.6, C-O in N#Cc1cccc(O)c1 111.9; ΔH 153.3 - 174.5 = -21.2 kcal/mol